## Enthalpies of isomers, computed (isolated molecules, 298.15 K)

### C5H5FN2O (±1.7 kJ/mol)

isomer: enthalpy above the lowest of these (kJ/mol)
- OCc1nccc(F)n1: 0
- OCc1cnc(F)nc1: 18
- OCc1ncc(F)cn1: 40
- COc1cnc(F)nc1: 52

### C12H19N3O4S (±1.3 kJ/mol)

- C[C@@H](c1cc(S(N)(=O)=O)no1)[C@@H]1CCC[C@H](C(N)=O)C1: 0
- C[C@@H](c1cc(S(N)(=O)=O)no1)[C@H]1CCC[C@@H](C(N)=O)C1: 0
- C[C@@H](c1cc(S(N)(=O)=O)no1)[C@H]1CCC[C@H](C(N)=O)C1: 5
- C[C@@H](c1cc(S(N)(=O)=O)no1)[C@@H]1CCC[C@@H](C(N)=O)C1: 6

### C8H8N2O2S (±1 kJ/mol)

- O/N=C/c1ccc(/C=N/O)c(S)c1: 0
- O/N=C\c1ccc(/C=N/O)c(S)c1: 10
- O/N=C\c1ccc(/C=N/O)cc1S: 13
- O/N=C\c1ccc(/C=N\O)c(S)c1: 22

### C7H13N (±1.5 kJ/mol)

- CC#CC[C@@H](C)CN: 0
- C#CC[C@@H](CC)CN: 17
- C=CCNCC1CC1: 29
- C#CCNCC(C)C: 44

### C13H16 (±2 kJ/mol)

- C=CC/C=C/c1cccc(CC)c1: 0
- CC(C)(C)C#CCc1ccccc1: 42

### C4H7F2NO (±0.8 kJ/mol)

- N/C=C\[C@@H](O)C(F)F: 0
- N/C=C/[C@@H](O)C(F)F: 4

### C5H5N3O2 (±1.9 kJ/mol)

- Nc1cnc(C(=O)O)cn1: 0
- Nc1cc([N+](=O)[O-])ccn1: 300
- Nc1ccnc([N+](=O)[O-])c1: 313

### C11H13F2NO2 (±3 kJ/mol)

- CC(=O)Nc1cc(CCO)ccc1C(F)F: 0
- C[C@@H](Cc1ccncc1)OC(=O)CC(F)F: 7
- COc1c(C(C)=O)cccc1N(C)C(F)F: 109
- CO/C(CC(F)F)=N/COc1ccccc1: 128
- CO/C(COc1ccccc1)=N/CC(F)F: 143